Calculated positions (Å), relaxed molecules. Atoms in the order of the SMILES, hydrogens last

**O=P(O)(O)O[C@@H](CO)OC(F)(F)F**

atom	x (Å)	y (Å)	z (Å)
O1	0.35	-1.57	2.35
P2	-0.29	-1.64	1.05
O3	-1.80	-1.16	1.04
O4	-0.26	-3.08	0.44
O5	0.34	-0.80	-0.12
C6	0.27	0.62	-0.21
C7	1.22	1.29	0.76
O8	0.75	1.20	2.08
O9	0.69	0.95	-1.51
C10	-0.28	0.98	-2.45
F11	0.29	1.25	-3.61
F12	-1.20	1.91	-2.20
F13	-0.93	-0.18	-2.56
H14	-2.15	-1.07	1.93
H15	-0.58	-3.14	-0.46
H16	-0.76	0.94	-0.03
H17	2.21	0.85	0.63
H18	1.27	2.35	0.50
H19	0.84	0.29	2.39

Double bond: O1=P2

C6 [C@@H]: H16, C7, O9 clockwise seen from O5

**C[S@@](=O)[C@H]1CN1c1ccco1**

atom	x (Å)	y (Å)	z (Å)
C1	2.30	1.66	-0.55
S2	1.93	0.70	-2.02
O3	2.86	-0.45	-2.04
C4	0.35	0.08	-1.42
C5	0.12	-1.38	-1.42
N6	0.38	-0.67	-0.17
C7	-0.70	-0.49	0.68
C8	-1.77	-1.25	1.02
C9	-2.46	-0.51	2.04
C10	-1.76	0.63	2.23
O11	-0.67	0.66	1.40
H12	3.29	2.09	-0.70
H13	1.55	2.44	-0.44
H14	2.29	0.98	0.30
H15	-0.49	0.75	-1.59
H16	0.94	-2.01	-1.74
H17	-0.89	-1.72	-1.60
H18	-2.03	-2.21	0.61
H19	-3.36	-0.80	2.56
H20	-1.88	1.48	2.87

Double bond: S2=O3
Aromatic bonds: C7:C8, C7:O11, C8:C9, C9:C10, C10:O11

**C(=C/c1ccco1)/c1ccncc1**

atom	x (Å)	y (Å)	z (Å)
C1	-1.11	-1.43	0.39
C2	0.14	-1.93	0.37
C3	1.39	-1.24	0.15
C4	1.81	0.06	0.09
C5	3.22	0.03	-0.09
C6	3.56	-1.28	-0.14
O7	2.47	-2.07	0.01
C8	-1.51	-0.04	0.10
C9	-1.16	0.60	-1.08
C10	-1.59	1.90	-1.30
N11	-2.34	2.60	-0.44
C12	-2.68	1.97	0.69
C13	-2.31	0.67	1.00
H14	-1.91	-2.10	0.66
H15	0.26	-2.99	0.57
H16	1.18	0.93	0.19
H17	3.89	0.87	-0.18
H18	4.50	-1.80	-0.27
H19	-0.56	0.10	-1.83
H20	-1.34	2.42	-2.22
H21	-3.29	2.54	1.39
H22	-2.62	0.22	1.93

Double bond: C1=C2
Aromatic bonds: C3:C4, C3:O7, C4:C5, C5:C6, C6:O7, C8:C9, C8:C13, C9:C10, C10:N11, N11:C12, C12:C13

C1=C2 Z: C8 and C3 on the same side

**OC=C=CO**

atom	x (Å)	y (Å)	z (Å)
O1	-2.22	-0.30	-0.59
C2	-0.95	-0.81	-0.51
C3	0.06	-0.25	0.11
C4	1.09	0.24	0.76
O5	2.02	1.09	0.25
H6	-2.24	0.52	-0.08
H7	-0.88	-1.74	-1.04
H8	1.30	0.01	1.79
H9	1.81	1.25	-0.68

Double bonds: C2=C3, C3=C4

**O[SiH2]OCC1CCC1**

atom	x (Å)	y (Å)	z (Å)
O1	-2.65	1.97	-1.69
Si2	-2.72	0.87	-0.48
O3	-1.25	0.30	-0.05
C4	-0.45	-0.48	-0.93
C5	0.90	-0.74	-0.30
C6	0.96	-1.31	1.13
C7	2.18	-0.39	1.39
C8	1.73	0.47	0.19
H9	-2.25	2.82	-1.50
H10	-3.55	-0.20	-1.03
H11	-3.26	1.46	0.75
H12	-0.96	-1.43	-1.13
H13	-0.32	0.04	-1.88
H14	1.48	-1.35	-0.98
H15	0.10	-0.98	1.71
H16	1.10	-2.38	1.25
H17	3.12	-0.91	1.18
H18	2.25	0.09	2.36
H19	2.50	0.86	-0.48
H20	1.08	1.28	0.51

**F[C@@H](Cl)CCCCl**

atom	x (Å)	y (Å)	z (Å)
F1	1.98	-1.83	-0.80
C2	0.79	-1.19	-0.67
Cl3	-0.50	-2.42	-0.59
C4	0.81	-0.32	0.56
C5	-0.50	0.40	0.86
C6	-1.08	1.17	-0.31
Cl7	0.07	2.37	-0.97
H8	0.61	-0.63	-1.59
H9	1.09	-0.95	1.40
H10	1.61	0.40	0.41
H11	-0.33	1.09	1.69
H12	-1.25	-0.32	1.17
H13	-1.35	0.51	-1.14
H14	-1.97	1.72	-0.01

C2 [C@@H]: H8, Cl3, C4 clockwise seen from F1

**CC(C)(C)C[SiH2]C(C)(C)C**

atom	x (Å)	y (Å)	z (Å)
C1	0.00	1.83	2.33
C2	0.09	2.07	0.82
C3	-0.78	3.27	0.46
C4	1.53	2.37	0.44
C5	-0.43	0.84	0.05
Si6	0.27	-0.85	0.49
C7	-0.11	-2.11	-0.86
C8	-1.62	-2.15	-1.13
C9	0.35	-3.50	-0.40
C10	0.62	-1.75	-2.15
H11	-1.02	1.56	2.62
H12	0.28	2.72	2.88
H13	0.66	1.02	2.64
H14	-0.75	3.46	-0.61
H15	-0.43	4.17	0.97
H16	-1.82	3.10	0.75
H17	1.61	2.56	-0.63
H18	1.89	3.26	0.97
H19	2.20	1.54	0.69
H20	-1.51	0.76	0.19
H21	-0.28	1.01	-1.02
H22	-0.32	-1.33	1.76
H23	1.74	-0.81	0.68
H24	-1.85	-2.91	-1.89
H25	-2.18	-2.40	-0.23
H26	-1.99	-1.19	-1.50
H27	1.42	-3.51	-0.19
H28	-0.17	-3.81	0.51
H29	0.15	-4.24	-1.17
H30	0.42	-2.49	-2.93
H31	0.31	-0.78	-2.54
H32	1.71	-1.72	-2.00

**CS[C@H]1CC[C@@H]([SiH3])CC1**

atom	x (Å)	y (Å)	z (Å)
C1	-2.29	2.51	-1.06
S2	-0.73	2.21	-0.23
C3	-1.15	0.66	0.64
C4	-1.27	-0.54	-0.29
C5	0.07	-0.95	-0.89
C6	1.11	-1.23	0.20
Si7	2.75	-1.75	-0.52
C8	1.26	-0.01	1.12
C9	-0.09	0.40	1.71
H10	-2.50	1.76	-1.82
H11	-2.21	3.48	-1.55
H12	-3.11	2.54	-0.34
H13	-2.11	0.85	1.13
H14	-1.99	-0.33	-1.09
H15	-1.68	-1.37	0.29
H16	-0.07	-1.84	-1.52
H17	0.43	-0.16	-1.54
H18	0.75	-2.07	0.81
H19	3.31	-0.66	-1.35
H20	2.59	-2.95	-1.38
H21	3.72	-2.07	0.55
H22	1.67	0.83	0.54
H23	1.96	-0.22	1.92
H24	0.02	1.29	2.34
H25	-0.45	-0.41	2.35

C6 [C@@H]: H18, Si7, C8 clockwise seen from C5